Distorted molecules, calculated positions (Å) and forces (eV/Å, ±0.009). Atoms in the order of the SMILES, hydrogens last

NC(=O)C(=S)CCF

Energy above the relaxed shape: 0.388 eV

atom x y z Fx Fy Fz
N1 0.246 -1.340 2.106 0.326 -4.188 -2.390
C2 0.421 -0.984 0.841 0.924 -0.352 -3.010
O3 0.674 -1.748 -0.140 -0.793 1.395 2.747
C4 0.377 0.526 0.540 0.050 -0.473 0.882
S5 0.348 1.659 1.729 -0.023 -0.643 -0.672
C6 0.412 0.821 -0.913 -0.029 2.203 -0.389
C7 -0.888 0.536 -1.619 -0.235 -2.422 0.043
F8 -1.881 1.290 -1.074 -0.634 0.512 0.179
H9 0.172 -0.708 2.792 -0.363 2.791 2.783
H10 0.325 -2.336 2.327 -0.063 0.813 -0.128
H11 1.171 0.275 -1.434 0.550 -0.473 -0.025
H12 0.624 1.912 -1.014 -0.091 -0.736 -0.032
H13 -1.146 -0.566 -1.454 0.219 1.435 -0.324
H14 -0.846 0.717 -2.700 0.162 0.137 0.334

OOC/C=C/c1ccco1

Energy above the relaxed shape: 0.349 eV

atom x y z Fx Fy Fz
O1 1.913 1.508 -2.543 -0.357 0.715 -0.640
O2 1.205 2.694 -2.041 -0.028 -0.965 -0.005
C3 -0.098 2.177 -1.671 0.657 0.729 -1.067
C4 -0.044 1.319 -0.484 -0.457 -1.189 0.528
C5 -0.385 0.002 -0.500 0.026 1.848 -1.209
C6 -0.420 -0.860 0.607 0.178 -1.934 1.037
C7 -0.731 -2.224 0.703 0.925 3.363 1.127
C8 -0.503 -2.527 2.061 -0.834 -2.526 0.219
C9 -0.073 -1.409 2.670 0.256 -1.621 2.672
O10 0.007 -0.411 1.854 -0.163 1.973 -2.506
H11 2.377 1.243 -1.759 0.434 -0.249 0.695
H12 -0.610 3.120 -1.502 -0.430 -0.024 0.147
H13 -0.491 1.676 -2.564 -0.138 0.045 0.373
H14 0.237 1.776 0.451 0.135 0.097 0.141
H15 -0.707 -0.413 -1.458 0.116 -0.075 0.335
H16 -1.081 -2.790 -0.086 -0.557 -1.133 -1.172
H17 -0.723 -3.513 2.500 0.397 0.855 -0.047
H18 0.214 -1.256 3.714 -0.159 0.092 -0.629

C=C(C)/C=C/C=C\C=C/F

Energy above the relaxed shape: 8.158 eV

atom x y z Fx Fy Fz
C1 3.481 0.584 -0.602 24.709 -5.297 1.461
C2 2.405 0.881 -0.619 -24.714 -0.216 2.476
C3 1.522 1.997 -0.947 6.633 7.167 7.050
C4 1.585 -0.340 -0.157 -7.937 2.284 1.030
C5 0.117 -0.496 0.243 4.705 4.043 -4.488
C6 -0.562 -1.687 0.669 0.998 3.496 -0.958
C7 -1.902 -1.652 0.703 1.634 6.511 -1.524
C8 -2.889 -0.478 0.403 2.085 -6.075 1.235
C9 -4.170 -0.764 0.445 -1.250 -0.453 2.144
F10 -4.576 -1.942 1.074 0.139 1.485 -1.020
H11 4.066 1.424 -0.844 2.170 0.725 -0.494
H12 4.202 -0.385 -0.104 -2.842 2.767 -1.872
H13 0.939 1.655 -1.591 -5.249 -1.800 -5.989
H14 0.903 2.627 -0.016 1.774 -2.524 -2.385
H15 2.354 2.803 -1.212 -2.323 -0.958 -0.546
H16 2.156 -1.003 0.276 3.050 -3.867 1.776
H17 -0.413 0.396 -0.314 0.269 -1.825 1.661
H18 0.208 -2.392 0.867 -0.576 -1.606 0.508
H19 -2.250 -2.489 0.926 -3.998 -6.875 2.069
H20 -2.507 0.265 -0.130 1.137 3.521 -1.660
H21 -4.924 0.011 0.417 -0.412 -0.504 -0.473

O=C(O)CC(=O)/C=C(\O)CO

Energy above the relaxed shape: 11.753 eV

atom x y z Fx Fy Fz
O1 3.332 0.580 3.180 -3.184 0.127 -3.033
C2 2.427 0.814 2.370 -0.700 1.622 0.670
O3 2.055 2.159 2.110 7.542 -2.285 7.758
C4 1.279 -0.080 1.513 12.586 4.673 -4.495
C5 0.527 0.693 0.520 5.884 -37.249 3.251
O6 0.158 1.609 0.372 -9.634 34.765 -4.291
C7 -0.405 -0.467 -0.185 0.390 0.694 -2.992
C8 -1.220 -0.001 -1.317 7.190 6.120 10.320
O9 -1.616 1.331 -1.464 4.473 0.743 1.813
C10 -1.988 -0.831 -1.899 -1.872 -10.297 -8.323
O11 -1.498 -2.466 -1.675 -2.094 2.810 -0.744
H12 1.509 2.303 1.479 -5.695 1.026 -6.374
H13 0.996 -0.657 2.164 -4.719 -5.848 6.340
H14 2.281 -0.979 1.034 -3.256 2.655 0.516
H15 -0.270 -1.595 -0.027 -0.073 2.002 -0.505
H16 -0.728 1.898 -0.824 -3.862 -2.357 -2.351
H17 -2.979 -0.773 -1.652 -2.536 -0.019 0.164
H18 -1.698 -0.831 -3.028 -1.409 0.280 1.482
H19 -2.189 -2.899 -2.241 0.971 0.535 0.793

CC(=O)CC(O)(O)Br

Energy above the relaxed shape: 0.834 eV

atom x y z Fx Fy Fz
C1 1.976 0.476 -0.994 3.538 3.111 -4.065
C2 1.149 0.130 0.065 -3.853 -1.125 1.280
O3 1.496 -0.631 0.940 -0.177 0.078 0.645
C4 -0.373 0.644 -0.045 1.804 0.248 2.620
C5 -1.347 -0.386 0.483 -0.057 -1.078 0.623
O6 -1.090 -0.947 1.768 0.220 1.166 -1.871
O7 -2.612 0.104 0.353 -1.232 -1.835 2.784
Br8 -1.347 -1.989 -0.848 0.444 0.136 0.085
H9 3.041 0.247 -0.866 -0.346 -0.231 0.455
H10 1.728 0.020 -1.972 -0.481 0.088 0.653
H11 1.982 1.610 -1.212 -0.386 -1.550 0.367
H12 -0.669 0.928 -1.025 0.025 0.179 -0.828
H13 -0.422 1.567 0.641 -0.108 -1.244 -0.897
H14 -0.112 -1.113 1.783 -0.748 0.197 -0.056
H15 -3.179 -0.532 0.953 1.359 1.861 -1.794

O=C(O)CC(=O)CCC(=O)CCO

Energy above the relaxed shape: 0.360 eV

atom x y z Fx Fy Fz
O1 -2.450 0.992 -0.645 -0.006 -0.002 0.004
C2 -2.280 0.417 0.403 0.003 0.006 -0.012
O3 -3.135 -0.491 0.847 -0.005 -0.020 0.018
C4 -1.107 0.736 1.314 0.008 -0.014 0.021
C5 -0.497 -0.495 1.959 -0.016 -0.025 0.027
O6 -1.217 -1.281 2.547 0.005 0.019 -0.017
C7 1.001 -0.671 1.928 -0.090 0.057 -0.040
C8 1.655 -0.251 0.617 -5.638 1.930 0.224
C9 0.920 -0.786 -0.586 -0.146 0.042 0.008
O10 -0.075 -1.469 -0.449 0.014 -0.008 -0.025
C11 1.394 -0.364 -1.955 0.035 -0.043 0.014
C12 0.311 0.512 -2.573 -0.031 0.029 0.013
O13 0.072 1.626 -1.727 0.025 -0.010 -0.024
H14 -2.750 -0.919 1.638 -0.002 0.014 -0.015
H15 -1.500 1.351 2.129 0.001 -0.001 0.004
H16 -0.393 1.326 0.753 0.011 0.011 -0.015
H17 1.194 -1.717 2.154 0.009 -0.026 0.003
H18 1.412 -0.076 2.747 0.005 0.008 0.010
H19 1.705 0.834 0.500 -0.110 0.030 0.003
H20 2.566 -0.557 0.581 5.943 -2.010 -0.202
H21 1.545 -1.254 -2.568 0.000 0.015 0.007
H22 2.331 0.188 -1.887 -0.011 0.000 -0.008
H23 -0.599 -0.077 -2.693 0.009 0.001 -0.003
H24 0.633 0.861 -3.555 0.004 -0.001 -0.006
H25 -0.861 1.607 -1.473 -0.020 -0.001 0.010

ONC(=S)Nc1ccccc1

Energy above the relaxed shape: 4.629 eV

atom x y z Fx Fy Fz
O1 -1.524 -2.437 -2.248 -9.009 4.950 -11.088
N2 -0.947 -2.994 -1.395 8.366 -1.968 13.922
C3 -0.090 -2.071 -0.527 -1.729 -4.292 -0.669
S4 0.924 -2.822 0.481 1.058 -0.393 0.658
N5 -0.383 -0.820 -0.644 -1.057 -1.677 -0.894
C6 0.040 0.211 0.029 1.920 7.162 4.790
C7 0.006 1.473 -0.639 0.273 1.604 0.147
C8 0.490 2.713 -0.040 -1.052 -3.783 -1.596
C9 1.018 2.576 1.211 1.215 11.123 -3.212
C10 1.008 1.565 1.900 -1.713 -11.397 7.493
C11 0.360 0.402 1.457 1.179 -5.383 -2.098
H12 -2.514 -2.619 -2.139 1.603 0.604 -0.482
H13 -0.330 -3.767 -1.407 0.406 -1.563 -1.655
H14 -1.090 -0.595 -1.263 -1.530 0.145 -1.902
H15 -0.459 1.489 -1.629 0.374 0.141 0.058
H16 0.542 3.661 -0.515 -0.333 0.341 -0.634
H17 1.348 3.520 1.683 0.213 -0.431 -0.394
H18 1.238 1.289 2.979 0.433 1.823 -1.289
H19 0.502 -0.659 2.042 -0.616 2.993 -1.157

O=C(CCF)C[C@H](O)Cc1ccccc1

Energy above the relaxed shape: 0.612 eV

atom x y z Fx Fy Fz
O1 -2.159 2.109 0.678 -4.128 0.465 -0.093
C2 -0.996 2.000 0.682 3.815 0.403 1.154
C3 -0.130 2.890 1.625 -0.680 -1.152 0.180
C4 -0.923 3.299 2.854 1.129 -0.264 0.704
F5 -1.103 2.190 3.710 0.069 0.559 -0.667
C6 -0.283 1.033 -0.169 2.945 -0.343 0.428
C7 -1.112 0.431 -1.255 -0.264 -0.623 -1.009
O8 -2.193 -0.342 -0.686 1.448 -0.279 -1.240
C9 -0.275 -0.479 -2.209 -1.070 -1.101 2.533
C10 0.466 -1.591 -1.426 0.145 2.843 -1.782
C11 -0.178 -2.648 -0.891 -0.963 -1.706 1.253
C12 0.529 -3.616 -0.162 -0.224 -0.917 0.416
C13 1.900 -3.539 0.006 0.368 2.436 -1.213
C14 2.564 -2.390 -0.565 0.301 -1.125 0.426
C15 1.836 -1.439 -1.285 1.610 -0.378 0.399
H16 0.125 3.770 1.053 0.241 0.378 -0.155
H17 0.794 2.359 1.922 -0.413 0.333 -0.191
H18 -1.884 3.716 2.635 -0.564 -0.026 -0.300
H19 -0.347 4.040 3.420 -0.113 -0.166 -0.016
H20 0.182 0.249 0.515 -0.765 0.679 -0.725
H21 0.664 1.553 -0.555 -1.246 -0.574 0.156
H22 -1.524 1.260 -1.872 0.037 -0.437 0.274
H23 -2.653 0.299 -0.178 -0.924 0.771 0.851
H24 -0.973 -0.973 -2.850 -0.497 -0.075 -0.696
H25 0.384 0.135 -2.761 0.823 0.508 -0.619
H26 -1.260 -2.737 -0.937 0.218 0.106 -0.207
H27 0.014 -4.479 0.299 0.119 0.682 -0.432
H28 2.459 -4.264 0.546 0.245 -0.445 0.306
H29 3.670 -2.301 -0.466 -1.023 -0.014 -0.071
H30 2.395 -0.600 -1.747 -0.637 -0.539 0.334